Calculated reaction energies (gas phase, 298.15 K, ±3 kJ/mol)

reaction: type | ΔH (kJ/mol) | ΔG (kJ/mol) | log10 K
- CS(=O)C1=CC2C=CCC1C2 + O -> CS(=O)C1=CC2CC1CCC2O: addition of water to the C=C bond | -47 | 1 | -0.1
- CS(=O)C1=CC2C=CCC1C2 + ClCl -> CS(=O)C1=CC2(Cl)C=CCC1C2 + Cl: chlorination of a saturated carbon | -130 | -127 | 22.3
- CS(=O)C1=CC2C=CCC1C2 + Cl -> CS(=O)C1=CC2CC1CCC2Cl: addition of hydrogen chloride to the C=C bond | -68 | -22 | 3.9
- CS(=O)C1=CC2C=CCC1C2 + BrBr -> CS(=O)C1=CC2CC1CC(Br)C2Br: addition of bromine to the C=C bond | -125 | -76 | 13.4
- CS(=O)C1=CC2C=CCC1C2 + O -> CS(=O)C1C2CC=CC(C2)C1O: addition of water to the C=C bond | -70 | -18 | 3.2
- CS(=O)C1=CC2C=CCC1C2 + Cl -> CS(=O)C1C2CC=CC(C2)C1Cl: addition of hydrogen chloride to the C=C bond | -85 | -37 | 6.6
- CS(=O)C1=CC2C=CCC1C2 + Br -> CS(=O)C1=CC2CC1CCC2Br: addition of hydrogen bromide to the C=C bond | -77 | -31 | 5.4
- CS(=O)C1=CC2C=CCC1C2 + Br -> CS(=O)C1C2CC=CC(C2)C1Br: addition of hydrogen bromide to the C=C bond | -88 | -41 | 7.3
- Clc1ccc(C2=CC3C=CCC2C3)cc1 + BrBr -> Clc1ccc(C2=CC3CC2CC(Br)C3Br)cc1: addition of bromine to the C=C bond | -130 | -79 | 13.8
- Clc1ccc(C2=CC3C=CCC2C3)cc1 + Cl -> Clc1ccc(C2(Cl)CC3C=CCC2C3)cc1: addition of hydrogen chloride to the C=C bond | -48 | -1 | 0.1
- Clc1ccc(C2=CC3C=CCC2C3)cc1 + O[N+](=O)[O-] -> O=[N+]([O-])c1cc(Cl)ccc1C1=CC2C=CCC1C2 + O: nitration of the aromatic ring with nitric acid | -108 | -101 | 17.7
- Clc1ccc(C2=CC3C=CCC2C3)cc1 + O -> OC1CCC2CC1C=C2c1ccc(Cl)cc1: addition of water to the C=C bond | -47 | 1 | -0.1
- Clc1ccc(C2=CC3C=CCC2C3)cc1 + [H][H] -> Clc1ccc(C2=CC3CCCC2C3)cc1: hydrogenation of the C=C bond | -121 | -83 | 14.6
- Clc1ccc(C2=CC3C=CCC2C3)cc1 + Br -> Clc1ccc(C2=CC3CC(Br)CC2C3)cc1: addition of hydrogen bromide to the C=C bond | -78 | -30 | 5.3
- Clc1ccc(C2=CC3C=CCC2C3)cc1 + BrBr -> Clc1ccc(C2(Br)C3CC=CC(C3)C2Br)cc1: addition of bromine to the C=C bond | -92 | -42 | 7.3
- Clc1ccc(C2=CC3C=CCC2C3)cc1 + ClCl -> Clc1ccc(C2=CC3C=CCC2C3)cc1Cl + Cl: chlorination of the aromatic ring | -115 | -112 | 19.6
- Nc1ccc(C2=CC3C=CCC2C3)cc1 + O[N+](=O)[O-] -> Nc1ccc(C2=CC3C=CCC2C3)c([N+](=O)[O-])c1 + O: nitration of the aromatic ring with nitric acid | -116 | -109 | 19.1
- Nc1ccc(C2=CC3C=CCC2C3)cc1 + [H][H] -> Nc1ccc(C2CC3C=CCC2C3)cc1: hydrogenation of the C=C bond | -111 | -74 | 13.0
- Nc1ccc(C2=CC3C=CCC2C3)cc1 + Cl -> Nc1ccc(C2=CC3CC2CCC3Cl)cc1: addition of hydrogen chloride to the C=C bond | -74 | -27 | 4.7
- Nc1ccc(C2=CC3C=CCC2C3)cc1 + BrBr -> Nc1ccc(C2(Br)C3CC=CC(C3)C2Br)cc1: addition of bromine to the C=C bond | -96 | -45 | 8.0
- Nc1ccc(C2=CC3C=CCC2C3)cc1 + ClCl -> Nc1ccc(C2=CC3C=CC(Cl)C2C3)cc1 + Cl: chlorination of a saturated carbon | -131 | -129 | 22.6
- Nc1ccc(C2=CC3C=CCC2C3)cc1 + [H][H] -> Nc1ccc(C2=CC3CCCC2C3)cc1: hydrogenation of the C=C bond | -121 | -83 | 14.6
- Nc1ccc(C2=CC3C=CCC2C3)cc1 + Cl -> Nc1ccc(C2(Cl)CC3C=CCC2C3)cc1: addition of hydrogen chloride to the C=C bond | -53 | -5 | 0.9
- Nc1ccc(C2=CC3C=CCC2C3)cc1 + ClCl -> Nc1ccc(C2=CC3(Cl)C=CCC2C3)cc1 + Cl: chlorination of a saturated carbon | -136 | -133 | 23.4
- O=C(O)C1=CC2C=CCC1C2 + CN -> CNC(=O)C1=CC2C=CCC1C2 + O: condensation of the acid with methylamine | -25 | -23 | 4.0
- O=C(O)C1=CC2C=CCC1C2 + BrBr -> O=C(O)C1=CC2CC1CC(Br)C2Br: addition of bromine to the C=C bond | -124 | -76 | 13.3
- O=C(O)C1=CC2C=CCC1C2 -> C1=CC2C=CC(C1)C2 + O=C=O: loss of carbon dioxide | -8 | -52 | 9.1
- O=C(O)C1=CC2C=CCC1C2 + C -> CC1=CC2C=CCC1C2 + O=CO: exchange of groups with methane | 44 | 35 | -6.2
- O=C(O)C1=CC2C=CCC1C2 + ClCl -> O=C(O)C1=CC2C=CCC1C2Cl + Cl: chlorination of a saturated carbon | -129 | -127 | 22.2
- O=C(O)C1=CC2C=CCC1C2 + O -> O=C(O)C1=CC2CC1CCC2O: addition of water to the C=C bond | -45 | 2 | -0.4
- O=C(O)C1=CC2C=CCC1C2 + Br -> O=C(O)C1=CC2CC(Br)CC1C2: addition of hydrogen bromide to the C=C bond | -74 | -28 | 4.9
- O=C(O)C1=CC2C=CCC1C2 + [H][H] -> O=C(O)C1CC2C=CCC1C2: hydrogenation of the C=C bond | -122 | -85 | 14.9